Calculated enthalpies of isomers (gas phase, 298.15 K)

C10H12O2 (±0.02 eV)

isomer: relative enthalpy (eV)
CCCc1cccc(C(=O)O)c1: 0.000
CC(=O)Cc1cccc(CO)c1: 0.966
COc1cccc(C[C@H]2CO2)c1: 2.467

C13H12N6OS (±0.013 eV)

CCCSc1cc2nc3ncncc3nc2c(/C=N\O)n1: 0.000
CCCSc1cc2nc3ncncc3nc2c(/C=N/O)n1: 0.049

C11H16N2O (±0.03 eV)

CC(=O)Nc1cccc(CCCN)c1: 0.000
CN(C)c1cccc(CCC(N)=O)c1: 0.235
CN(C)CCc1cccc(C(N)=O)c1: 0.362
Cc1cccc(C(=O)NCN(C)C)c1: 0.413

C13H15NO (±0.03 eV)

CC(C)c1cc2c(CO)cccc2cn1: 0.000
N#C[C@](O)(Cc1ccccc1)C1CCC1: 1.183
C1=C[C@H]([C@@H]2CO2)[C@@H](c2ccncc2)CC1: 1.867

C7H13N (±0.016 eV)

NC[C@H]1[C@@H]2CCC[C@H]12: 0.000
CN(C)[C@H]1C=CCC1: 0.211
CC/C=C(\N)C1CC1: 0.386
CC/C(=C/N)C1CC1: 0.433
C=C(C1CC1)N(C)C: 0.980

C5H7NO3 (±0.018 eV)

O=C(O)C[C@H]1CC(=O)N1: 0.000
O=C(O)C[C@H]1CNC1=O: 0.095
COC(=O)[C@H]1CNC1=O: 0.633
CO[C@H]1NC(=O)[C@@H]1C=O: 1.487
CO[C@H]1C(=O)N[C@H]1C=O: 1.759

C3H5O6P (±0.02 eV)

O=CCC(=O)OP(=O)(O)O: 0.000
O=C(O)/C=C\OP(=O)(O)O: 0.017

C18H30BrN5 (±0.015 eV)

Cc1nnc(CCCC[C@H]2CCCC[C@@H]3CNCN[C@H]3C2)c(Br)n1: 0.000
Cc1nnc(CCCC[C@H]2CCCC[C@H]3CNCN[C@@H]3C2)c(Br)n1: 0.003
Cc1nnc(CCCC[C@H]2CCCC[C@H]3CNCN[C@H]3C2)c(Br)n1: 0.123
Cc1nnc(CCCC[C@H]2CCCC[C@@H]3CNCN[C@@H]3C2)c(Br)n1: 0.260